Bond lengths and angles (calculated, isolated molecules, atoms numbered as in the SMILES, hydrogens last):

N[C@@H](NCn1nc(F)c2c(C(F)(F)F)cnnc21)[C@H]1CCSC1

bond: length (Å)
N1-C2: 1.465
C2-N3: 1.451
N3-C4: 1.426
C4-N5: 1.471
N5:N6: 1.356
N6:C7: 1.308
C7-F8: 1.315
C7:C9: 1.415
C9:C10: 1.392
C10-C11: 1.501
C11-F12: 1.331
C11-F13: 1.335
C11-F14: 1.335
C10:C15: 1.381
C15:N16: 1.357
N16:N17: 1.313
N17:C18: 1.337
C2-C19: 1.525
C19-C20: 1.528
C20-C21: 1.521
C21-S22: 1.822
S22-C23: 1.822
C18:N5: 1.354
C23-C19: 1.527
C18:C9: 1.407

angle: value (degrees)
N1-C2-N3: 111.9
N1-C2-C19: 109.7
N3-C2-C19: 108.9
C2-N3-C4: 117.5
N3-C4-N5: 116.2
C4-N5-N6: 121.8
C4-N5-C18: 126.8
N6-N5-C18: 110.6
N5-N6-C7: 106.4
N6-C7-F8: 120.6
N6-C7-C9: 112.5
F8-C7-C9: 126.9
C7-C9-C10: 141.7
C7-C9-C18: 102.6

N[C@@H](NNC(F)(F)F)c1ccc2nn[nH]c2c1

bond: length (Å)
N1-C2: 1.454
C2-N3: 1.461
N3-N4: 1.412
N4-C5: 1.404
C5-F6: 1.352
C5-F7: 1.326
C5-F8: 1.332
C2-C9: 1.519
C9:C10: 1.421
C10:C11: 1.376
C11:C12: 1.401
C12:N13: 1.377
N13:N14: 1.290
N14:N15: 1.354
N15:C16: 1.358
C16:C17: 1.401
C17:C9: 1.381
C16:C12: 1.394

angle: value (degrees)
N1-C2-N3: 110.6
N1-C2-C9: 117.0
N3-C2-C9: 107.5
C2-N3-N4: 112.8
N3-N4-C5: 111.6
N4-C5-F6: 114.6
N4-C5-F7: 111.6
N4-C5-F8: 108.5
F6-C5-F7: 106.1
F6-C5-F8: 106.8
F7-C5-F8: 109.0
C2-C9-C10: 117.6
C2-C9-C17: 121.5
C10-C9-C17: 120.9

N[C@@](NO)([C@H]1CCc2cncnc2C1)[C@@H](O)/C=N/O

bond: length (Å)
N1-C2: 1.445
C2-N3: 1.473
N3-O4: 1.442
C2-C5: 1.543
C5-C6: 1.531
C6-C7: 1.523
C7-C8: 1.503
C8:C9: 1.391
C9:N10: 1.332
N10:C11: 1.334
C11:N12: 1.328
N12:C13: 1.340
C13-C14: 1.503
C2-C15: 1.555
C15-O16: 1.410
C15-C17: 1.496
C17=N18: 1.271
N18-O19: 1.397
C14-C5: 1.531
C13:C8: 1.393

angle: value (degrees)
N1-C2-N3: 112.2
N1-C2-C5: 109.3
N1-C2-C15: 104.9
N3-C2-C5: 107.3
N3-C2-C15: 109.7
C5-C2-C15: 113.5
C2-N3-O4: 107.4
C2-C5-C6: 114.6
C2-C5-C14: 111.5
C6-C5-C14: 109.0
C5-C6-C7: 109.7
C6-C7-C8: 111.5
C7-C8-C9: 122.4
C7-C8-C13: 121.5

N[C@@H](NO)C1(Br)CCCCC1

bond: length (Å)
N1-C2: 1.453
C2-N3: 1.461
N3-O4: 1.443
C2-C5: 1.538
C5-Br6: 1.991
C5-C7: 1.524
C7-C8: 1.524
C8-C9: 1.525
C9-C10: 1.525
C10-C11: 1.524
C11-C5: 1.524

angle: value (degrees)
N1-C2-N3: 109.2
N1-C2-C5: 112.2
N3-C2-C5: 108.3
C2-N3-O4: 106.0
C2-C5-Br6: 105.1
C2-C5-C7: 111.1
C2-C5-C11: 113.1
Br6-C5-C7: 107.1
Br6-C5-C11: 108.4
C7-C5-C11: 111.6
C5-C7-C8: 113.3
C7-C8-C9: 111.1
C8-C9-C10: 110.8
C9-C10-C11: 111.1

N[C@@H](NO)[C@@H]1OCC[C@@H]2N[C@H]12

bond: length (Å)
N1-C2: 1.442
C2-N3: 1.464
N3-O4: 1.446
C2-C5: 1.525
C5-O6: 1.416
O6-C7: 1.416
C7-C8: 1.519
C8-C9: 1.512
C9-N10: 1.475
N10-C11: 1.467
C11-C5: 1.508
C11-C9: 1.483

angle: value (degrees)
N1-C2-N3: 113.0
N1-C2-C5: 109.1
N3-C2-C5: 112.8
C2-N3-O4: 106.9
C2-C5-O6: 106.2
C2-C5-C11: 111.2
O6-C5-C11: 112.2
C5-O6-C7: 112.0
O6-C7-C8: 111.0
C7-C8-C9: 110.5
C8-C9-N10: 115.6
C8-C9-C11: 119.2
N10-C9-C11: 59.5
C9-N10-C11: 60.5